# Bond strengths of Nc1nc(O)c[nH]1, computed (isolated molecules, 298.15 K, machine-learned potential, ±1.8 kJ/mol)

bond: radicals formed; bond dissociation enthalpy (kJ/mol)
C-O: Nc1n[c]c[nH]1 + [OH]; 490
C-H: Nc1nc(O)[c][nH]1 + [H]; 467
C-N: [NH2] + Oc1c[nH][c]n1; 462
N-H: [NH]c1nc(O)c[nH]1 + [H]; 332
O-H: Nc1nc([O])c[nH]1 + [H]; 324
N-H: NC1=NC(O)=C[N]1 + [H]; 308